Geometry and vibrations (calculated, gas phase, Å, at the energy minimum)

O=CCC(=O)/C=C(\O)CO, C6H8O4

Frequencies (harmonic, cm-1): 21, 66, 98, 114, 160, 171, 229, 291, 309, 361, 470, 487, 537, 574, 637, 750, 812, 830, 934, 945, 965, 990, 1029, 1066, 1120, 1144, 1198, 1217, 1242, 1312, 1365, 1401, 1406, 1418, 1459, 1479, 1489, 1646, 1682, 1782, 2970, 3040, 3057, 3102, 3147, 3185, 3245, 3846
Zero-point energy: 3.769 eV
Entropy at 298.15 K (vibrations below 60 cm^-1 counted as 60): 426.3 J/(mol K)
Rotational constants (GHz): 2.392, 0.650, 0.546

18
O=CCC(=O)/C=C(\O)CO C6H8O4
O -1.6342 -0.5055 -2.7018
H 1.0192 -2.0784 1.1068
C -0.3676 0.9124 -1.1767
O -0.0691 2.1643 -0.8771
H 2.3373 -1.0491 1.7304
C 1.2595 -1.1269 1.5724
H 0.6798 -0.0729 3.4351
C 0.0456 -0.1524 -0.4361
C -1.2067 0.8030 -2.4159
O 1.1796 1.1950 1.1215
C 0.8445 0.0632 0.7400
C 0.5982 -1.0496 2.9319
H 0.4855 2.1232 -0.0537
H -2.0398 1.5038 -2.3199
H -0.6035 1.1346 -3.2605
H -2.3296 -0.7413 -2.0850
H -0.2173 -1.1480 -0.7506
O 0.0185 -1.9755 3.4390

O=Cc1cc([N+](=O)[O-])[nH]n1, C4H3N3O3

Frequencies (harmonic, cm-1): 76, 133, 134, 164, 248, 319, 407, 534, 539, 592, 631, 703, 765, 768, 835, 865, 994, 1014, 1032, 1129, 1201, 1297, 1357, 1401, 1437, 1487, 1515, 1583, 1606, 1762, 2987, 3299, 3650
Zero-point energy: 2.261 eV
Entropy at 298.15 K (vibrations below 60 cm^-1 counted as 60): 377.1 J/(mol K)
Rotational constants (GHz): 3.769, 0.796, 0.657

13
O=Cc1cc([N+](=O)[O-])[nH]n1 C4H3N3O3
H 2.1974 -0.1960 0.9108
C -0.6094 0.9317 0.3528
N 1.1407 -1.9770 -0.8193
O -2.7203 1.9244 0.0307
O 0.4633 -2.6321 -1.5901
C -0.6720 -0.2128 -0.4668
O 2.2834 -2.2370 -0.4553
C 0.5570 -0.7853 -0.2776
N 1.2617 -0.0206 0.5853
H -1.4792 -0.5552 -1.0859
C -1.6390 1.9587 0.5693
N 0.5669 1.0367 0.9848
H -1.3507 2.7644 1.2612

CC(C)[C@@H]1CCC[C@@H]2NCOC[C@@]21NC(=O)c1ncsn1, C14H22N4O2S

Frequencies (harmonic, cm-1): 20, 34, 52, 74, 84, 102, 141, 164, 172, 181, 195, 234, 257, 262, 272, 290, 307, 320, 330, 332, 419, 420, 429, 441, 477, 484, 511, 543, 565, 573, 594, 603, 657, 664, 679, 772, 802, 807, 815, 826, 858, 866, 874, 886, 893, 921, 926, 943, 948, 957, 972, 974, 1006, 1013, 1042, 1069, 1081, 1101, 1116, 1135, 1146, 1156, 1185, 1196, 1210, 1214, 1216, 1237, 1249, 1274, 1291, 1303, 1333, 1339, 1343, 1354, 1357, 1364, 1369, 1385, 1392, 1397, 1404, 1410, 1415, 1419, 1424, 1430, 1487, 1492, 1493, 1496, 1499, 1505, 1509, 1512, 1515, 1518, 1521, 1564, 1749, 3022, 3024, 3027, 3028, 3029, 3032, 3037, 3043, 3057, 3072, 3074, 3083, 3095, 3095, 3106, 3110, 3112, 3119, 3138, 3233, 3534, 3578
Zero-point energy: 9.969 eV
Entropy at 298.15 K (vibrations below 60 cm^-1 counted as 60): 589.2 J/(mol K)
Rotational constants (GHz): 0.438, 0.199, 0.171

43
CC(C)[C@@H]1CCC[C@@H]2NCOC[C@@]21NC(=O)c1ncsn1 C14H22N4O2S
H 0.2031 -2.4192 1.9964
C 0.6120 0.8937 -0.5793
H 0.6391 1.5240 0.3120
O -0.4137 -2.7776 -0.5981
C 0.2131 -0.4991 -0.0421
H 0.7153 1.7688 -3.3543
C -1.3151 0.3590 1.7483
H 0.8632 -1.6426 -1.7645
N -3.1532 0.9335 3.3292
N -3.4308 -0.8781 1.9144
C -2.6846 0.1221 2.3387
H -1.0204 1.6485 -3.6002
N 0.9690 -2.4326 1.3359
H -0.0798 0.2029 -3.2512
H -1.7447 -1.1403 0.4829
C -0.0334 -1.5284 -1.1481
C -0.4337 1.5215 -1.5285
H -1.4084 1.1002 -1.2665
C -0.5100 3.0265 -1.2839
C 3.0376 0.4200 -0.1103
S -4.8286 -0.8594 2.7717
H 2.2772 1.9068 -1.4762
C 0.6286 -3.2850 0.2357
H 0.4548 3.4984 -1.4818
O -0.5626 1.1853 2.2314
N -1.0620 -0.4228 0.6781
C -0.1872 1.2603 -3.0138
C 2.6987 -0.9897 0.3514
H 4.0482 0.4461 -0.5197
C 2.0308 0.8947 -1.1484
C -4.3400 0.5086 3.6687
H -0.7829 3.2403 -0.2509
H -4.9474 0.9687 4.4323
H 3.3901 -1.3331 1.1208
H 3.0197 1.0987 0.7469
H 0.2714 -4.2393 0.6106
H 2.0986 0.2585 -2.0347
H -0.8564 -1.2113 -1.7858
H 1.2620 -0.4393 1.8224
H -1.2455 3.4936 -1.9395
H 2.8044 -1.6753 -0.4929
C 1.2886 -1.0610 0.9263
H 1.5150 -3.4467 -0.3835

CC(C)[C@@H]1CCC[C@H]2NCOC[C@@]21NC(=O)c1ncsn1, C14H22N4O2S

Frequencies (harmonic, cm-1): 27, 35, 56, 76, 80, 112, 152, 162, 179, 183, 201, 226, 250, 276, 296, 306, 321, 339, 352, 370, 396, 426, 434, 455, 468, 496, 510, 512, 552, 572, 620, 641, 661, 675, 692, 738, 801, 808, 820, 844, 856, 868, 879, 883, 890, 911, 928, 932, 957, 971, 976, 991, 1010, 1039, 1052, 1071, 1081, 1104, 1118, 1136, 1144, 1152, 1182, 1190, 1195, 1210, 1229, 1236, 1244, 1278, 1289, 1305, 1322, 1324, 1343, 1347, 1351, 1358, 1364, 1377, 1386, 1396, 1404, 1409, 1409, 1414, 1429, 1431, 1473, 1488, 1489, 1493, 1497, 1501, 1508, 1509, 1517, 1523, 1525, 1553, 1752, 2905, 2940, 3014, 3020, 3027, 3032, 3033, 3038, 3048, 3072, 3074, 3086, 3098, 3103, 3106, 3118, 3128, 3141, 3155, 3232, 3523, 3548
Zero-point energy: 9.966 eV
Entropy at 298.15 K (vibrations below 60 cm^-1 counted as 60): 584.6 J/(mol K)
Rotational constants (GHz): 0.478, 0.185, 0.174

43
CC(C)[C@@H]1CCC[C@H]2NCOC[C@@]21NC(=O)c1ncsn1 C14H22N4O2S
C 0.7897 2.2973 2.8046
C 0.0593 0.2734 -0.3016
C 2.2291 -2.0189 -1.4630
S -0.2299 4.1105 3.9955
H 1.1865 -1.2395 0.6926
H -3.0125 -2.0196 0.6865
C 0.7191 -2.0760 -1.2167
O 0.7777 2.2998 -1.4431
C -0.8720 -1.7675 0.8131
N -0.0161 1.0473 0.9375
H 2.4884 -2.5648 -2.3708
C -2.2019 -1.6083 0.0840
H -2.5797 0.4145 0.7241
H -0.7240 -3.7202 -0.9944
C -2.4613 -0.1383 -0.2101
H -0.4237 1.8845 -3.0421
H 0.6980 -4.0967 -1.9596
O 2.0816 0.6092 1.7446
C 1.2862 3.5200 4.5135
H 2.6173 -1.0095 -1.5565
H -2.4199 2.0531 -1.6147
N -1.5054 1.8787 -1.2163
H 2.0835 0.9321 -0.7403
C -0.4667 2.4157 -2.0749
H 0.2056 -1.6914 -2.1033
C 0.3471 -3.5529 -1.0824
H 1.1521 0.4109 -2.1708
C 1.0322 1.2256 1.7702
H -0.6456 3.4739 -2.2468
H -0.6978 -2.8105 1.0715
N 1.7193 2.5357 3.7742
H -3.3844 -0.0087 -0.7809
H -0.9305 -1.2226 1.7576
H 1.8259 3.9205 5.3576
H 2.7505 -2.4901 -0.6281
N -0.3058 3.0286 2.7659
C 1.1051 0.9375 -1.2120
H 0.8314 -3.9925 -0.2086
H -1.2327 -0.0885 -1.9586
C -1.3070 0.4495 -0.9999
H -0.7041 1.7888 0.9367
H -2.1913 -2.1667 -0.8557
C 0.3266 -1.2238 0.0214

CC(C)[C@@H]1CCC[C@H]2NCOC[C@]21NC(=O)c1ncsn1, C14H22N4O2S

Frequencies (harmonic, cm-1): 21, 38, 54, 62, 74, 96, 130, 169, 172, 179, 197, 216, 256, 266, 302, 308, 318, 332, 363, 385, 404, 421, 443, 454, 464, 488, 508, 517, 534, 563, 578, 638, 650, 661, 682, 731, 800, 806, 813, 832, 858, 861, 877, 888, 894, 905, 933, 942, 950, 958, 972, 975, 998, 1013, 1050, 1076, 1087, 1109, 1119, 1123, 1147, 1158, 1176, 1189, 1210, 1213, 1227, 1231, 1256, 1276, 1281, 1296, 1321, 1339, 1346, 1357, 1361, 1371, 1374, 1386, 1389, 1396, 1399, 1404, 1408, 1411, 1420, 1427, 1481, 1486, 1489, 1498, 1499, 1505, 1507, 1514, 1524, 1526, 1538, 1568, 1756, 2985, 3008, 3017, 3028, 3029, 3033, 3036, 3040, 3045, 3076, 3078, 3092, 3096, 3101, 3107, 3126, 3129, 3133, 3203, 3234, 3537, 3596
Zero-point energy: 9.975 eV
Entropy at 298.15 K (vibrations below 60 cm^-1 counted as 60): 590.7 J/(mol K)
Rotational constants (GHz): 0.442, 0.194, 0.173

43
CC(C)[C@@H]1CCC[C@H]2NCOC[C@]21NC(=O)c1ncsn1 C14H22N4O2S
H 0.6529 3.6743 1.1864
H 0.5041 0.4014 2.3968
H -3.5602 -1.5415 0.3520
O -0.4274 2.1568 2.0524
S 3.5755 -3.6610 -1.5341
C 0.1430 1.8433 -0.7053
H 0.3833 -1.6201 2.1418
H -1.6686 2.6911 -0.2463
H 1.1708 2.2089 -0.7008
H 0.4582 0.8165 -2.5547
C -1.6755 -0.3487 -1.2712
H -0.2304 2.4293 -2.7192
C 3.1621 -1.4129 -0.8074
H -1.9073 0.5992 -3.1870
H -1.1234 -2.2317 0.2685
N 2.4962 -2.5248 -1.0500
C 0.1156 0.6036 0.2448
C 4.8857 -2.5766 -1.3846
H -3.1068 -2.6536 1.6374
H 1.4950 1.5945 1.5517
H 5.9082 -2.8443 -1.6007
C -1.6482 0.8804 -2.1655
C -0.6974 -1.6472 2.2636
C 2.4363 -0.1708 -0.3464
H -1.9677 0.6242 0.6359
C -0.2666 1.5140 -2.1285
O 3.0315 0.8761 -0.1791
C -1.4486 -1.4369 0.9512
C -0.3628 3.2660 1.1667
H -0.9581 -2.6286 2.6612
H -3.2753 -0.9336 1.9820
N 4.5135 -1.3922 -0.9816
C -2.9367 -1.6549 1.2360
H -2.6654 -0.8022 -1.2926
H -0.9927 -1.0946 -1.6929
N -0.6879 2.9314 -0.1876
H 0.8015 -1.3194 -0.3643
H -0.9869 -0.9057 3.0084
H -1.0666 4.0014 1.5458
N 1.1151 -0.3832 -0.1625
C -1.2681 -0.0905 0.1930
H -2.4102 1.5968 -1.8462
C 0.4908 1.1657 1.6330

O=C(N[C@@]12CCCC[C@@H]1CCN2)n1cc(Br)nn1, C11H16BrN5O

Frequencies (harmonic, cm-1): 23, 38, 57, 74, 85, 135, 142, 158, 186, 217, 254, 272, 316, 326, 343, 364, 400, 432, 458, 500, 520, 555, 614, 629, 636, 704, 722, 767, 777, 788, 811, 831, 868, 871, 888, 895, 927, 948, 967, 984, 994, 1031, 1035, 1058, 1072, 1080, 1092, 1103, 1126, 1176, 1184, 1201, 1225, 1230, 1232, 1255, 1261, 1268, 1294, 1297, 1309, 1312, 1331, 1356, 1376, 1385, 1387, 1394, 1402, 1451, 1467, 1485, 1492, 1495, 1505, 1506, 1531, 1539, 1547, 1796, 3016, 3019, 3031, 3034, 3040, 3047, 3069, 3079, 3081, 3084, 3086, 3098, 3116, 3311, 3555, 3582
Zero-point energy: 7.625 eV
Entropy at 298.15 K (vibrations below 60 cm^-1 counted as 60): 539.9 J/(mol K)
Rotational constants (GHz): 1.060, 0.117, 0.116

34
O=C(N[C@@]12CCCC[C@@H]1CCN2)n1cc(Br)nn1 C11H16BrN5O
H 2.1705 1.6933 1.9878
H -0.6422 2.8606 2.1912
C 0.3071 0.2631 0.4335
N -1.8802 -0.7744 -2.9504
H -1.0780 -1.6421 2.7518
N -0.5363 -0.8383 -3.0308
Br -1.5780 -1.9996 -6.6691
H -1.6969 0.5706 1.2097
H 0.1223 2.2892 -0.1891
H 0.4695 -2.6466 0.5110
N -0.3616 -0.1380 -0.8368
O 1.5206 -0.5753 -2.0698
H 1.9626 -0.8898 0.1354
H 1.6875 3.2850 1.4135
H 1.0964 -2.3654 2.1341
C -1.3196 -1.4350 -4.9211
H 0.4904 2.7082 3.5240
N 1.2841 -0.7020 0.8609
C 0.5623 -1.9021 1.3062
H -1.6025 -1.8189 1.0847
C 0.8943 1.6586 0.2599
H -1.3671 -0.1150 -0.9186
C -0.7488 0.1362 1.5377
C -0.2913 0.8292 2.8201
H 1.7203 1.6036 -0.4509
H 0.5293 0.2515 3.2517
C 1.3353 2.2671 1.5835
C -0.8335 -1.3863 1.7224
H -1.1134 0.8054 3.5378
N -2.3626 -1.1373 -4.1004
C 0.1832 2.2559 2.5806
C 0.3201 -0.4969 -1.9234
C -0.1384 -1.2499 -4.2562
H 0.8946 -1.3646 -4.5212